Calculated enthalpies of isomers (isolated molecules, 298.15 K)

C9H16N4O2Si (±3 kJ/mol):

isomer,relative enthalpy (kJ/mol)
COC(=O)c1cnc([Si](C)(C)CNN)cn1,104.0
CN(C)C[Si](C)(C)c1ncnc(C(=O)O)n1,0.0

C10H11NO3 (±1 kJ/mol):

isomer,relative enthalpy (kJ/mol)
CCO/C=C\c1ccc([N+](=O)[O-])cc1,0.6
CCO/C=C/c1ccc([N+](=O)[O-])cc1,0.0

C9H12O4 (±1 kJ/mol):

isomer,relative enthalpy (kJ/mol)
CC(=O)CCC(=O)/C=C/CC(=O)O,0.1
CC(=O)CCC(=O)/C=C\CC(=O)O,0.0

C6H12N2O3 (±2 kJ/mol):

isomer,relative enthalpy (kJ/mol)
CO[C@@H]1CC[C@]1(/C=N/O)NO,542.6
CN(C)/C=N/OC(=O)CCO,284.3
CC(=O)NCC(=O)NCCO,33.0
CC(=O)NC[C@@H](O)NC(C)=O,0.0

C7H11NO4 (±2 kJ/mol):

isomer,relative enthalpy (kJ/mol)
CO[C@@H]1COC(=O)[C@@H]1NC(C)=O,28.2
CC(=O)O[C@@H]1C(=O)OC[C@H]1CN,0.0

C10H14OS (±2 kJ/mol):

isomer,relative enthalpy (kJ/mol)
COCCSCc1ccccc1,66.8
CSCOCCc1ccccc1,56.1
CCCSCOc1ccccc1,49.3
CCSCc1ccc(OC)cc1,47.0
Cc1ccc([C@@H](CO)CS)cc1,5.3
Cc1ccc(C[C@@H](S)CO)cc1,0.0